## Computed isomers (gas phase, 298.15 K, from a machine-learned potential, ±0.009 eV)

### C12H20N3O2PS

isomer: enthalpy above the lowest of these (eV)
C[C@@H]1C[C@H](P(C)C)[C@@H](S(=O)(=O)c2nccnc2N)C1: 0.000
C[C@@H]1C[C@@H](P(C)C)[C@H](S(=O)(=O)c2nccnc2N)C1: 0.017
C[C@H]1C[C@@H](P(C)C)[C@@H](S(=O)(=O)c2nccnc2N)C1: 0.142
C[C@@H]1C[C@@H](P(C)C)[C@@H](S(=O)(=O)c2nccnc2N)C1: 0.207

### C11H16

CC#C[C@@H]1CC[C@H]1C1CCC1: 0.000
CC#C[C@@H]1CC[C@@H]1C1CCC1: 0.026

### C8H9FS

FC[C@@H]1C[C@H]1c1cccs1: 0.000
FC[C@@H]1C[C@@H]1c1cccs1: 0.002

### C13H14O

C=C(/C=C/C(C)=O)c1ccc(C)cc1: 0.000
C=C(/C=C\C(C)=O)c1ccc(C)cc1: 0.222

### C7H10O2S

C=C[C@@H](S)O/C=C/C(C)=O: 0.000
C=C[C@@H](S)O/C=C\C(C)=O: 0.067

### C9H11BrS

Br[C@@H]1CC[C@@H](c2cccs2)C1: 0.000
Br[C@@H]1CC[C@H](c2cccs2)C1: 0.028